Vibrations, calculated (gas phase, harmonic)

COCC(=O)CC(=O)C=O, C6H8O4

Vibrational wavenumbers, cm⁻¹: 39, 42, 84, 96, 118, 148, 196, 226, 239, 344, 453, 466, 495, 519, 557, 641, 804, 845, 892, 997, 1016, 1030, 1141, 1170, 1189, 1204, 1238, 1246, 1267, 1347, 1362, 1391, 1450, 1474, 1494, 1503, 1518, 1759, 1775, 1794, 2977, 3001, 3010, 3062, 3071, 3074, 3132, 3149
Zero-point energy: 3.722 eV
Entropy at 298.15 K (vibrations below 60 cm^-1 counted as 60): 438.0 J/(mol K)
Rotational constants (GHz): 1.565, 1.145, 0.843

COCC(=O)CC(=O)CCl, C6H9ClO3

Vibrational wavenumbers, cm⁻¹: 35, 39, 61, 87, 108, 154, 164, 203, 249, 339, 364, 455, 487, 507, 521, 648, 756, 820, 855, 862, 960, 1013, 1028, 1117, 1161, 1187, 1192, 1208, 1236, 1250, 1275, 1278, 1355, 1394, 1440, 1466, 1473, 1494, 1502, 1518, 1770, 1792, 3007, 3010, 3065, 3068, 3073, 3089, 3126, 3144, 3175
Zero-point energy: 4.003 eV
Entropy at 298.15 K (vibrations below 60 cm^-1 counted as 60): 452.4 J/(mol K)
Rotational constants (GHz): 1.541, 0.704, 0.575

COCC(=O)CC(=O)[N+](=O)[O-], C5H7NO5

Vibrational wavenumbers, cm⁻¹: 50, 65, 77, 94, 130, 160, 187, 240, 290, 339, 375, 427, 463, 479, 518, 553, 644, 721, 820, 848, 889, 1006, 1020, 1114, 1154, 1189, 1214, 1240, 1251, 1275, 1308, 1371, 1389, 1431, 1475, 1494, 1501, 1516, 1627, 1792, 1900, 3016, 3021, 3069, 3072, 3086, 3130, 3159
Zero-point energy: 3.545 eV
Entropy at 298.15 K (vibrations below 60 cm^-1 counted as 60): 443.3 J/(mol K)
Rotational constants (GHz): 1.426, 1.042, 0.862

COc1ccc(C(=O)CC(=O)C(F)(F)F)cc1, C11H9F3O3

Vibrational wavenumbers, cm⁻¹: 8, 22, 41, 72, 88, 100, 129, 155, 220, 236, 238, 245, 301, 322, 357, 404, 423, 447, 501, 508, 520, 553, 583, 595, 639, 646, 676, 737, 778, 816, 832, 845, 862, 952, 978, 993, 1012, 1032, 1076, 1087, 1134, 1182, 1185, 1189, 1199, 1214, 1245, 1259, 1305, 1331, 1341, 1355, 1376, 1451, 1457, 1481, 1509, 1516, 1556, 1623, 1653, 1730, 1820, 3030, 3062, 3103, 3125, 3168, 3195, 3205, 3214, 3226
Zero-point energy: 5.050 eV
Entropy at 298.15 K (vibrations below 60 cm^-1 counted as 60): 529.5 J/(mol K)
Rotational constants (GHz): 1.478, 0.175, 0.172

COc1ccc(C(=O)CC(=O)CCO)cc1, C12H14O4

Vibrational wavenumbers, cm⁻¹: 18, 37, 50, 58, 77, 126, 135, 153, 176, 238, 241, 277, 296, 317, 356, 423, 437, 457, 490, 511, 524, 529, 558, 622, 647, 685, 716, 747, 805, 823, 831, 861, 902, 948, 971, 974, 999, 1002, 1028, 1074, 1082, 1102, 1113, 1134, 1182, 1195, 1208, 1212, 1215, 1247, 1285, 1296, 1317, 1340, 1358, 1399, 1404, 1433, 1448, 1454, 1479, 1484, 1508, 1513, 1516, 1554, 1622, 1655, 1720, 1756, 3025, 3029, 3035, 3079, 3084, 3101, 3111, 3154, 3165, 3200, 3202, 3214, 3226, 3806
Zero-point energy: 6.620 eV
Entropy at 298.15 K (vibrations below 60 cm^-1 counted as 60): 529.2 J/(mol K)
Rotational constants (GHz): 0.983, 0.243, 0.214

COc1ccc(C(=O)CC(=O)CCl)cc1, C11H11ClO3

Vibrational wavenumbers, cm⁻¹: 18, 32, 56, 76, 77, 111, 132, 185, 232, 244, 263, 291, 303, 400, 422, 440, 483, 490, 496, 526, 593, 622, 645, 737, 758, 770, 821, 829, 840, 857, 937, 954, 973, 1002, 1013, 1030, 1078, 1130, 1165, 1179, 1182, 1195, 1214, 1241, 1274, 1296, 1301, 1335, 1356, 1361, 1445, 1450, 1454, 1481, 1508, 1516, 1554, 1622, 1656, 1728, 1775, 3028, 3062, 3100, 3105, 3119, 3165, 3179, 3197, 3202, 3215, 3227
Zero-point energy: 5.440 eV
Entropy at 298.15 K (vibrations below 60 cm^-1 counted as 60): 511.9 J/(mol K)
Rotational constants (GHz): 1.270, 0.215, 0.212